Calculated heats of reaction (gas phase, 298.15 K, ±4 kJ/mol):

reaction	type	reaction enthalpy (kJ/mol)	ΔG (kJ/mol)
COCNC(=O)c1cccc(C=O)c1 + hydroxylamine, NO → COCNC(=O)c1cccc(C=NO)c1 + water, O	oxime formation	-53.3	-47.9
COCNC(=O)c1cccc(C=O)c1 + nitric acid, O[N+](=O)[O-] → COCNC(=O)c1cccc(C=O)c1[N+](=O)[O-] + water, O	nitration of the aromatic ring with nitric acid	-86.6	-80.6
COCNC(=O)c1cccc(C=O)c1 + methanol, CO → COCNC(=O)c1cccc(C(O)OC)c1	addition of methanol to the carbonyl group	-32.8	21.1
COCNC(=O)c1cccc(C=O)c1 + methane, C → formaldehyde, C=O + COCNC(=O)c1cccc(C)c1	exchange of groups with methane	50.9	42.2
COCNC(=O)c1cccc(CN)c1 + nitric acid, O[N+](=O)[O-] → COCNC(=O)c1ccc([N+](=O)[O-])c(CN)c1 + water, O	nitration of the aromatic ring with nitric acid	-115.9	-107.7
COCNC(=O)c1cccc(CN)c1 + chlorine, ClCl → NCc1cccc(C(=O)NCOCCl)c1 + hydrogen chloride, Cl	chlorination of a saturated carbon	-133.5	-129.8
COCNC(=O)c1cccc(CN)c1 + chlorine, ClCl → COCNC(=O)c1cccc(C(N)Cl)c1 + hydrogen chloride, Cl	chlorination of a saturated carbon	-141.4	-136.7
COCNC(=O)c1cccc(CN)c1 + water, O → COCN + NCc1cccc(C(=O)O)c1	hydrolysis of the C(=O)-N bond	14.1	6.6
COCNC(=O)c1cccc(F)c1 + chlorine, ClCl → COCNC(=O)c1cc(F)ccc1Cl + hydrogen chloride, Cl	chlorination of the aromatic ring	-110.0	-107.0
COCNC(=O)c1cccc(F)c1 + nitric acid, O[N+](=O)[O-] → COCNC(=O)c1cc(F)cc([N+](=O)[O-])c1 + water, O	nitration of the aromatic ring with nitric acid	-118.7	-112.5
COCNC(=O)c1cccc(F)c1 + nitric acid, O[N+](=O)[O-] → COCNC(=O)c1cc(F)ccc1[N+](=O)[O-] + water, O	nitration of the aromatic ring with nitric acid	-100.5	-91.1
COCNC(=O)c1cccc(F)c1 + methane, C → COCNC=O + Cc1cccc(F)c1	exchange of groups with methane	39.3	24.3
COCNC(=O)c1cccc(NC(C)=O)c1 + chlorine, ClCl → CC(=O)Nc1cccc(C(=O)NCOCCl)c1 + hydrogen chloride, Cl	chlorination of a saturated carbon	-130.7	-125.5
COCNC(=O)c1cccc(NC(C)=O)c1 + chlorine, ClCl → COCNC(=O)c1ccc(Cl)c(NC(C)=O)c1 + hydrogen chloride, Cl	chlorination of the aromatic ring	-125.9	-123.1
COCNC(=O)c1cccc(NC(C)=O)c1 + nitric acid, O[N+](=O)[O-] → COCNC(=O)c1cc(NC(C)=O)cc([N+](=O)[O-])c1 + water, O	nitration of the aromatic ring with nitric acid	-121.7	-115.4
COCNC(=O)c1cccc(NC(C)=O)c1 + water, O → CC(=O)Nc1cccc(C(=O)O)c1 + COCN	hydrolysis of the C(=O)-N bond	16.6	8.7
COCNC(=O)c1cccc(O)c1 + chlorine, ClCl → O=C(NCOCCl)c1cccc(O)c1 + hydrogen chloride, Cl	chlorination of a saturated carbon	-130.7	-125.5
COCNC(=O)c1cccc(O)c1 + chlorine, ClCl → COCNC(=O)c1cccc(O)c1Cl + hydrogen chloride, Cl	chlorination of the aromatic ring	-113.3	-109.6
COCNC(=O)c1cccc(O)c1 + methane, C → COCNC=O + Cc1cccc(O)c1	exchange of groups with methane	43.9	28.9
COCNC(=O)c1cccc(O)c1 + nitric acid, O[N+](=O)[O-] → COCNC(=O)c1cc(O)cc([N+](=O)[O-])c1 + water, O	nitration of the aromatic ring with nitric acid	-122.5	-116.2
COCNC(=O)c1cccc(OC(C)=O)c1 + nitric acid, O[N+](=O)[O-] → COCNC(=O)c1cc(OC(C)=O)ccc1[N+](=O)[O-] + water, O	nitration of the aromatic ring with nitric acid	-101.3	-94.2
COCNC(=O)c1cccc(OC(C)=O)c1 + chlorine, ClCl → COCNC(=O)c1cccc(OC(=O)CCl)c1 + hydrogen chloride, Cl	chlorination of a saturated carbon	-93.6	-89.9
COCNC(=O)c1cccc(OC(C)=O)c1 + water, O → CC(=O)Oc1cccc(C(=O)O)c1 + COCN	hydrolysis of the C(=O)-N bond	15.1	7.3
COCNC(=O)c1cccc(OC(C)=O)c1 + chlorine, ClCl → COC(Cl)NC(=O)c1cccc(OC(C)=O)c1 + hydrogen chloride, Cl	chlorination of a saturated carbon	-132.0	-129.9